Computed isomers (isolated molecules, 298.15 K):

C8H6F3NO2 (±0.6 kcal/mol)

| isomer | ΔH relative to the lowest isomer listed (kcal/mol) |
| --- | --- |
| CC(=O)Oc1cc(C(F)(F)F)ccn1 | 0.0 |
| CC(=O)Oc1ccncc1C(F)(F)F | 4.0 |
| C#CC[C@@H]1C(=O)NC(=O)[C@H]1C(F)(F)F | 20.1 |
| O=C(CC(F)(F)F)/N=C/c1ccco1 | 26.0 |

C13H10Cl2N4O5 (±0.3 kcal/mol)

| isomer | ΔH relative to the lowest isomer listed (kcal/mol) |
| --- | --- |
| CCO[C@@](O)(C#N)C(=O)c1cccc([C@H](Cl)Oc2nnon2)c1Cl | 0.0 |
| CCO[C@@](O)(C#N)C(=O)c1cccc([C@@H](Cl)Oc2nnon2)c1Cl | 0.6 |

C15H17NO (±0.3 kcal/mol)

| isomer | ΔH relative to the lowest isomer listed (kcal/mol) |
| --- | --- |
| CN(/C=C/Cc1ccccc1)Cc1ccco1 | 0.0 |
| CN(/C=C\Cc1ccccc1)Cc1ccco1 | 3.3 |

C6H16N2 (±0.4 kcal/mol)

| isomer | ΔH relative to the lowest isomer listed (kcal/mol) |
| --- | --- |
| CC(C)(CN)CCN | 0.0 |
| C[C@@H](CN)CCCN | 2.7 |
| CN(C)CC(C)(C)N | 7.6 |
| C[C@@H](N)CCN(C)C | 9.6 |
| CN(C)C(C)(C)CN | 11.2 |
| C[C@@H](CCN)N(C)C | 12.2 |

C8H10N2O3 (±0.6 kcal/mol)

| isomer | ΔH relative to the lowest isomer listed (kcal/mol) |
| --- | --- |
| C=C/C=C(\C(N)=O)C(=O)NC(C)=O | 0.0 |
| COC(=O)N1CC[C@@H](C#N)CC1=O | 3.3 |
| CC(=O)O[C@@H]1CCN(C#N)C(=O)C1 | 5.9 |
| COC(=O)[C@@H]1CCN(C#N)C(=O)C1 | 11.3 |
| CC(=O)ON1CC[C@@H](C#N)CC1=O | 32.3 |

C9H20N4O2 (±0.2 kcal/mol)

| isomer | ΔH relative to the lowest isomer listed (kcal/mol) |
| --- | --- |
| CC(=O)NC[C@@]1(N)CC[C@H]1N(N)CCO | 0.0 |
| CC(=O)NC[C@@]1(N)CC[C@@H]1N(N)CCO | 1.4 |

C6H10O (±0.17 kcal/mol)

| isomer | ΔH relative to the lowest isomer listed (kcal/mol) |
| --- | --- |
| C=C[C@@H]1CC[C@H]1O | 0.0 |
| C=C[C@@H]1CC[C@@H]1O | 1.0 |

C13H7F3N2 (±0.8 kcal/mol)

| isomer | ΔH relative to the lowest isomer listed (kcal/mol) |
| --- | --- |
| N#Cc1ncccc1-c1ccc(C(F)(F)F)cc1 | 0.0 |
| N#Cc1ccc(-c2cccnc2C(F)(F)F)cc1 | 1.8 |